## Electron affinities of radicals (calculated, isolated molecules, 298.15 K, from a machine-learned potential, ±0.5 kcal/mol)

radical,anion,electron affinity (kcal/mol)
[CH2]C(=O)Nc1cc(C2CC2)n[nH]1,[CH2-]C(=O)Nc1cc(C2CC2)n[nH]1,51.7
CC(=O)[N]c1cc(C2CC2)n[nH]1,CC(=O)[N-]c1cc(C2CC2)n[nH]1,64.9
CC(=O)NC1=CC(C2CC2)=N[N]1,CC(=O)Nc1cc(C2CC2)n[n-]1,63.4
[CH2]C(=O)Nc1cc(CO)n[nH]1,[CH2-]C(=O)Nc1cc(CO)n[nH]1,56.0
CC(=O)[N]c1cc(CO)n[nH]1,CC(=O)[N-]c1cc(CO)n[nH]1,71.3
CC(=O)Nc1cc(C[O])n[nH]1,CC(=O)Nc1cc(C[O-])n[nH]1,45.9
CC(=O)NC1=CC(CO)=N[N]1,CC(=O)Nc1cc(CO)n[n-]1,71.2
[CH2]C(=O)Nc1cc(Cc2ccccc2)n[nH]1,[CH2-]C(=O)Nc1cc(Cc2ccccc2)n[nH]1,53.2
CC(=O)[N]c1cc(Cc2ccccc2)n[nH]1,CC(=O)[N-]c1cc(Cc2ccccc2)n[nH]1,67.6
CC(=O)NC1=CC(Cc2ccccc2)=N[N]1,CC(=O)Nc1cc(Cc2ccccc2)n[n-]1,68.2
[CH2]C(=O)Nc1cc(Cl)n[nH]1,[CH2-]C(=O)Nc1cc(Cl)n[nH]1,57.1
CC(=O)[N]c1cc(Cl)n[nH]1,CC(=O)[N-]c1cc(Cl)n[nH]1,73.3
CC(=O)NC1=CC(Cl)=N[N]1,CC(=O)Nc1cc(Cl)n[n-]1,72.4
[CH2]C(=O)Nc1cc(F)[nH]n1,[CH2-]C(=O)Nc1cc(F)[nH]n1,44.0
CC(=O)[N]c1cc(F)[nH]n1,CC(=O)[N-]c1cc(F)[nH]n1,63.5
CC(=O)NC1=N[N]C(F)=C1,CC(=O)Nc1cc(F)[n-]n1,70.2
[CH2]C(=O)Nc1cc(N)[nH]n1,[CH2-]C(=O)Nc1cc(N)[nH]n1,39.9
CC(=O)[N]c1cc(N)[nH]n1,CC(=O)[N-]c1cc(N)[nH]n1,56.9
CC(=O)Nc1cc([NH])[nH]n1,CC(=O)Nc1cc([NH-])[nH]n1,43.2
CC(=O)NC1=N[N]C(N)=C1,CC(=O)Nc1cc(N)[n-]n1,54.9